# Computed bond dissociation enthalpies (gas phase, 298.15 K, ±1.9 kJ/mol)

## C=CC=CSC

| bond | radicals formed | bond dissociation enthalpy (kJ/mol) |
| --- | --- | --- |
| C-S | C=CC=C[S] + methyl radical, [CH3] | 265.4 |
| C-S | [CH]=CC=C + C[S] | 359.4 |
| C-H | [CH2]SC=CC=C + hydrogen atom, [H] | 391.6 |
| C-H | C=[C]C=CSC + hydrogen atom, [H] | 411.4 |
| C-H | C=C[C]=CSC + hydrogen atom, [H] | 421.0 |
| C-H | C=CC=[C]SC + hydrogen atom, [H] | 432.1 |
| C-H | [CH]=CC=CSC + hydrogen atom, [H] | 461.6 |
| C-C | vinyl radical, [CH]=C + [CH]=CSC | 486.9 |

## C=CC=C[Si](C)(C)C

| bond | radicals formed | bond dissociation enthalpy (kJ/mol) |
| --- | --- | --- |
| C-Si | C=CC=C[Si](C)C + methyl radical, [CH3] | 383.3 |
| C-H | C=C[C]=C[Si](C)(C)C + hydrogen atom, [H] | 406.5 |
| C-H | C=[C]C=C[Si](C)(C)C + hydrogen atom, [H] | 416.6 |
| C-H | [CH2][Si](C)(C)C=CC=C + hydrogen atom, [H] | 419.4 |
| C-Si | [CH]=CC=C + C[Si](C)C | 426.2 |
| C-H | C=CC=[C][Si](C)(C)C + hydrogen atom, [H] | 428.4 |
| C-H | [CH]=CC=C[Si](C)(C)C + hydrogen atom, [H] | 465.1 |
| C-C | vinyl radical, [CH]=C + [CH]=C[Si](C)(C)C | 467.4 |

## C=CC=Cc1ccco1

| bond | radicals formed | bond dissociation enthalpy (kJ/mol) |
| --- | --- | --- |
| C-H | C=[C]C=Cc1ccco1 + hydrogen atom, [H] | 400.3 |
| C-H | C=C[C]=Cc1ccco1 + hydrogen atom, [H] | 439.0 |
| C-H | C=CC=[C]c1ccco1 + hydrogen atom, [H] | 444.6 |
| C-H | [CH]=CC=Cc1ccco1 + hydrogen atom, [H] | 471.0 |
| C-C | vinyl radical, [CH]=C + [CH]=Cc1ccco1 | 496.5 |
| C-H | C=CC=Cc1cc[c]o1 + hydrogen atom, [H] | 501.2 |
| C-H | C=CC=Cc1c[c]co1 + hydrogen atom, [H] | 501.9 |
| C-H | C=CC=Cc1[c]cco1 + hydrogen atom, [H] | 502.1 |
| C-C | [CH]=CC=C + [c]1ccco1 | 537.2 |